**Electron affinities of radicals, computed (isolated molecules, 298.15 K, ±0.5 kcal/mol)**

radical	anion	electron affinity (kcal/mol)
[CH2]C(=O)NCCC(C)NC(C)=O	[CH2-]C(=O)NCCC(C)NC(C)=O	45.6
CC(=O)[N]CCC(C)NC(C)=O	CC(=O)[N-]CCC(C)NC(C)=O	75.6
CC(=O)[N]C(C)CCNC(C)=O	CC(=O)[N-]C(C)CCNC(C)=O	75.7
[CH2]C(=O)NC(C)CCNC(C)=O	[CH2-]C(=O)NC(C)CCNC(C)=O	48.4
[NH]C(=O)c1cccc(CCCc2ccccc2)c1	[NH-]C(=O)c1cccc(CCCc2ccccc2)c1	72.7
CC[CH]C(=O)N=CF	CC[CH-]C(=O)N=CF	50.7